**Calculated geometry (gas phase, Å, at the energy minimum)**

24
C8H12N4
H 0.724 0.149 -3.214
C 0.500 1.516 -0.187
C 0.901 0.783 -2.353
H -0.002 -2.844 1.279
N 1.858 1.692 -2.514
C -0.883 -0.475 -1.161
C 0.149 0.621 -1.194
H -0.825 2.455 1.163
H 0.071 -1.029 2.828
H -1.779 -0.150 -0.640
N -0.828 0.427 1.584
C 0.020 -0.755 1.772
H -0.883 -2.618 -1.019
H 0.697 -1.901 -0.819
N 2.128 2.513 -1.510
N 1.473 2.425 -0.375
H -1.354 0.619 2.422
H -1.568 -2.053 1.212
H 1.044 -0.522 1.464
C -0.356 -1.788 -0.547
C -0.511 -1.930 0.964
H 0.693 1.914 1.862
C -0.118 1.623 1.184
H -1.151 -0.673 -2.200
SMILES: c1nnnc2c1CCCCNC2